Calculated forces (meV/Å, ±9) and positions (Å), distorted molecules. Atoms in the order of the SMILES, hydrogens last

# CS/C=C\C1CC1

Energy above the relaxed shape: 823 meV

17
forces, positions
C -3234 -1841 3184 1.056 3.210 0.183
S 911 1194 1748 0.925 1.358 0.453
C -965 -2515 -2699 -0.114 0.933 -0.790
C -1166 3147 -992 -0.380 -0.413 -1.096
C 24 -1004 1561 0.047 -1.524 -0.268
C 2831 -3137 -1606 -0.460 -1.586 1.212
C 1790 1554 587 -0.920 -2.633 0.155
H 378 309 -124 1.598 3.574 1.039
H 817 -157 54 0.022 3.617 0.163
H 2039 954 -3349 1.483 3.221 -0.715
H -25 -599 626 -0.389 1.720 -1.521
H 754 66 1063 -1.016 -0.579 -2.011
H -323 6 238 1.087 -1.827 -0.428
H -1181 706 -808 0.307 -1.964 1.950
H -1276 1337 679 -1.126 -0.853 1.490
H -1311 -53 -412 -1.892 -2.492 -0.203
H -64 36 251 -0.535 -3.641 0.160

# CC#C/C=C\C=C\[SiH3]

Energy above the relaxed shape: 5173 meV

18
forces, positions
C 3079 -7953 -5956 -0.828 -0.927 3.678
C 3315 2865 -2711 0.123 -0.529 2.653
C -1139 -1666 727 0.894 0.096 1.869
C -4466 -2385 3025 1.855 0.631 0.817
C 20899 8610 8475 1.463 0.635 -0.472
C -19980 -6647 -8927 0.570 0.310 -1.130
C 2318 240 677 0.211 0.510 -2.448
Si -217 -797 -1654 -1.349 -0.024 -3.201
H 121 798 1052 -0.473 -1.876 4.097
H -2437 6560 5447 -1.069 -0.176 4.158
H -1606 42 -272 -1.604 -1.327 3.076
H 1781 904 -210 2.735 0.881 1.302
H -2594 -1772 1027 2.448 1.256 -1.068
H 2289 809 -2054 -0.378 -0.143 -0.392
H -1155 -438 356 1.061 0.964 -3.043
H -281 183 61 -1.912 1.134 -3.904
H 361 150 -42 -2.350 -0.633 -2.280
H -287 498 983 -1.019 -0.989 -4.374